## Calculated reaction enthalpies from bond strengths (isolated molecules, 298.15 K, bond dissociation enthalpies in kJ/mol, from a machine-learned potential, ±3 kJ/mol)

C=CC=C(C(=O)CC#N)c1ccc(N)cc1 + hydrogen chloride, Cl -> C=CC=C(C(=O)CC#N)c1ccc(N)cc1Cl + hydrogen, [H][H]; broken C-H in C=CC=C(C(=O)CC#N)c1ccc(N)cc1 469.8, Cl-H in hydrogen chloride, Cl 431.1; formed C-Cl in C=CC=C(C(=O)CC#N)c1ccc(N)cc1Cl 408.7, H-H in hydrogen, [H][H] 435.4; ΔH 900.9 - 844.1 = 56.8 kJ/mol